Calculated bond dissociation enthalpy by substituent (gas phase, 298.15 K, ±0.6 kcal/mol):

| substituent | molecule | product | bond dissociation enthalpy (kcal/mol) |
| --- | --- | --- | --- |
| H | CC(=O)NCC(=O)Nc1ccccc1 | CC(=O)NCC([NH])=O + [c]1ccccc1 | 112.7 |
| isopropyl | CC(=O)NCC(=O)Nc1cccc(C(C)C)c1 | CC(=O)NCC([NH])=O + CC(C)c1c[c]ccc1 | 113.0 |
| aminomethyl | CC(=O)NCC(=O)Nc1cccc(CN)c1 | CC(=O)NCC([NH])=O + NCc1c[c]ccc1 | 113.0 |
| ethynyl | C#Cc1cccc(NC(=O)CNC(C)=O)c1 | C#Cc1c[c]ccc1 + CC(=O)NCC([NH])=O | 113.1 |
| methoxycarbonyl | COC(=O)c1cccc(NC(=O)CNC(C)=O)c1 | COC(=O)c1c[c]ccc1 + CC(=O)NCC([NH])=O | 113.2 |
| acetoxy | CC(=O)NCC(=O)Nc1cccc(OC(C)=O)c1 | CC(=O)NCC([NH])=O + CC(=O)Oc1c[c]ccc1 | 113.2 |
| fluoro | CC(=O)NCC(=O)Nc1cccc(F)c1 | CC(=O)NCC([NH])=O + Fc1c[c]ccc1 | 113.3 |
| formyl | CC(=O)NCC(=O)Nc1cccc(C=O)c1 | CC(=O)NCC([NH])=O + O=Cc1c[c]ccc1 | 113.5 |
| hydroxy | CC(=O)NCC(=O)Nc1cccc(O)c1 | CC(=O)NCC([NH])=O + Oc1c[c]ccc1 | 113.6 |
| acetamido | CC(=O)NCC(=O)Nc1cccc(NC(C)=O)c1 | CC(=O)NCC([NH])=O + CC(=O)Nc1c[c]ccc1 | 113.7 |
| methylsulfonyl | CC(=O)NCC(=O)Nc1cccc(S(C)(=O)=O)c1 | CC(=O)NCC([NH])=O + CS(=O)(=O)c1c[c]ccc1 | 113.8 |
| carbamoyl | CC(=O)NCC(=O)Nc1cccc(C(N)=O)c1 | CC(=O)NCC([NH])=O + NC(=O)c1c[c]ccc1 | 114.0 |

| substituent | molecule | product | bond dissociation enthalpy (kcal/mol) |
| --- | --- | --- | --- |
| acetyl | CC(=O)CC(=O)N(C)CCc1ccccc1 | [CH2]N(CCc1ccccc1)C(=O)CC(C)=O + [H] | 92.4 |
| cyclopropyl | CN(CCc1ccccc1)C(=O)CC1CC1 | [CH2]N(CCc1ccccc1)C(=O)CC1CC1 + [H] | 92.4 |
| methyl | CCC(=O)N(C)CCc1ccccc1 | [CH2]N(CCc1ccccc1)C(=O)CC + [H] | 92.5 |
| isopropyl | CC(C)CC(=O)N(C)CCc1ccccc1 | [CH2]N(CCc1ccccc1)C(=O)CC(C)C + [H] | 92.6 |
| dimethylamino | CN(C)CC(=O)N(C)CCc1ccccc1 | [CH2]N(CCc1ccccc1)C(=O)CN(C)C + [H] | 92.9 |
| ethynyl | C#CCC(=O)N(C)CCc1ccccc1 | C#CCC(=O)N([CH2])CCc1ccccc1 + [H] | 92.9 |
| methylthio | CSCC(=O)N(C)CCc1ccccc1 | [CH2]N(CCc1ccccc1)C(=O)CSC + [H] | 92.9 |
| acetoxy | CC(=O)OCC(=O)N(C)CCc1ccccc1 | [CH2]N(CCc1ccccc1)C(=O)COC(C)=O + [H] | 92.9 |
| bromo | CN(CCc1ccccc1)C(=O)CBr | [CH2]N(CCc1ccccc1)C(=O)CBr + [H] | 93.0 |
| hydroxy | CN(CCc1ccccc1)C(=O)CO | [CH2]N(CCc1ccccc1)C(=O)CO + [H] | 93.2 |
| chloro | CN(CCc1ccccc1)C(=O)CCl | [CH2]N(CCc1ccccc1)C(=O)CCl + [H] | 93.5 |
| cyano | CN(CCc1ccccc1)C(=O)CC#N | [CH2]N(CCc1ccccc1)C(=O)CC#N + [H] | 95.3 |

| substituent | molecule | product | bond dissociation enthalpy (kcal/mol) |
| --- | --- | --- | --- |
| tert-butyl | CC(C)(C)c1ccc([N+](=O)[O-])nc1 | CC(C)(C)c1[c]cc([N+](=O)[O-])nc1 + [H] | 111.8 |
| isopropyl | CC(C)c1ccc([N+](=O)[O-])nc1 | CC(C)c1[c]cc([N+](=O)[O-])nc1 + [H] | 112.4 |
| cyclopropyl | O=[N+]([O-])c1ccc(C2CC2)cn1 | O=[N+]([O-])c1c[c]c(C2CC2)cn1 + [H] | 112.5 |
| vinyl | C=Cc1ccc([N+](=O)[O-])nc1 | C=Cc1[c]cc([N+](=O)[O-])nc1 + [H] | 112.6 |
| methyl | Cc1ccc([N+](=O)[O-])nc1 | Cc1[c]cc([N+](=O)[O-])nc1 + [H] | 112.8 |
| acetyl | CC(=O)c1ccc([N+](=O)[O-])nc1 | CC(=O)c1[c]cc([N+](=O)[O-])nc1 + [H] | 112.9 |
| methoxy | COc1ccc([N+](=O)[O-])nc1 | COc1[c]cc([N+](=O)[O-])nc1 + [H] | 113.1 |
| benzyl | O=[N+]([O-])c1ccc(Cc2ccccc2)cn1 | O=[N+]([O-])c1c[c]c(Cc2ccccc2)cn1 + [H] | 113.3 |
| amino | Nc1ccc([N+](=O)[O-])nc1 | Nc1[c]cc([N+](=O)[O-])nc1 + [H] | 113.6 |
| formyl | O=Cc1ccc([N+](=O)[O-])nc1 | O=Cc1[c]cc([N+](=O)[O-])nc1 + [H] | 114.3 |
| ethynyl | C#Cc1ccc([N+](=O)[O-])nc1 | C#Cc1[c]cc([N+](=O)[O-])nc1 + [H] | 114.5 |
| cyano | N#Cc1ccc([N+](=O)[O-])nc1 | N#Cc1[c]cc([N+](=O)[O-])nc1 + [H] | 115.1 |